Conformers, computed (gas phase, atoms numbered as in the SMILES, hydrogens last, machine-learned potential, ±0.4 kJ/mol):

CP(C)[N@]1C[C@H]1CC(=O)[C@@]12CCCC[C@H]1CCCC2:

conformer: shape | energy above the lowest (kJ/mol)
1: C1-P2-N4-C5 163°; C5-C6-C7-C8 29°; C6-C7-C8-O9 -55°; C7-C8-C10-C11 55°; C8 on C10 axial; C19 on C10 equatorial; C16 on C15 equatorial; C8 on C10 axial; C11 on C10 equatorial; C14 on C15 equatorial | 0.0
2: C1-P2-N4-C5 164°; C5-C6-C7-C8 -90°; C6-C7-C8-O9 -36°; C7-C8-C10-C11 54°; C8 on C10 axial; C19 on C10 equatorial; C16 on C15 equatorial; C8 on C10 axial; C11 on C10 equatorial; C14 on C15 equatorial | 0.3
3: C1-P2-N4-C5 -98°; C5-C6-C7-C8 -92°; C6-C7-C8-O9 12°; C7-C8-C10-C11 71°; C8 on C10 axial; C19 on C10 equatorial; C16 on C15 equatorial; C8 on C10 axial; C11 on C10 equatorial; C14 on C15 equatorial | 2.4
4: C1-P2-N4-C5 -94°; C5-C6-C7-C8 151°; C6-C7-C8-O9 20°; C7-C8-C10-C11 -104°; C8 on C10 axial; C19 on C10 equatorial; C16 on C15 equatorial; C8 on C10 axial; C11 on C10 equatorial; C14 on C15 equatorial | 7.0
5: C1-P2-N4-C5 -172°; C5-C6-C7-C8 174°; C6-C7-C8-O9 118°; C7-C8-C10-C11 81°; C8 on C10 axial; C19 on C10 equatorial; C16 on C15 equatorial; C8 on C10 axial; C11 on C10 equatorial; C14 on C15 equatorial | 9.7

CP(C)N1C[C@H]2OC[C@H](O)C[C@@]2(O)CCS1:

1: C1-P2-N4-C5 -149°; C8-C9-O10-H29 49°; C11-C12-O13-H32 -47°; C5 on C6 axial; O10 on C9 axial; O13 on C12 axial; C14 on C12 equatorial; hydrogen bond O13-H···O10 2.01 Å | 0.0
2: C1-P2-N4-C5 -147°; C8-C9-O10-H29 -170°; C11-C12-O13-H32 -62°; C5 on C6 axial; O10 on C9 axial; O13 on C12 axial; C14 on C12 equatorial; hydrogen bond O13-H···O10 2.18 Å | 0.1
3: C1-P2-N4-C5 -52°; C8-C9-O10-H29 69°; C11-C12-O13-H32 -172°; C5 on C6 equatorial; O10 on C9 equatorial; O13 on C12 equatorial; C14 on C12 axial | 1.4
4: C1-P2-N4-C5 -123°; C8-C9-O10-H29 177°; C11-C12-O13-H32 171°; C5 on C6 equatorial; O10 on C9 equatorial; O13 on C12 equatorial; C14 on C12 axial | 5.1
5: C1-P2-N4-C5 117°; C8-C9-O10-H29 -70°; C11-C12-O13-H32 -173°; hydrogen bond O10-H···O13 2.08 Å | 7.0